Conformers of C[C@@H](F)[Si@](C)(c1ncns1)[C@H](F)CCCc1ccccc1, calculated (gas phase, atoms numbered as in the SMILES, hydrogens last, machine-learned potential, ±0.004 eV):

conformer  shape                                                                                                    relative energy (eV)
1          C1-C2-Si4-C5 53°; C2-Si4-C6-N7 148°; C2-Si4-C11-F12 -49°; Si4-C11-C13-C14 -61°; C11-C13-C14-C15 -58°     0.000
2          C1-C2-Si4-C5 -50°; C2-Si4-C6-N7 -161°; C2-Si4-C11-F12 -146°; Si4-C11-C13-C14 -64°; C11-C13-C14-C15 180°  0.001
3          C1-C2-Si4-C5 -175°; C2-Si4-C6-N7 80°; C2-Si4-C11-F12 71°; Si4-C11-C13-C14 -172°; C11-C13-C14-C15 -72°    0.015
4          C1-C2-Si4-C5 55°; C2-Si4-C6-N7 141°; C2-Si4-C11-F12 -164°; Si4-C11-C13-C14 -171°; C11-C13-C14-C15 91°    0.015
5          C1-C2-Si4-C5 48°; C2-Si4-C6-N7 148°; C2-Si4-C11-F12 -171°; Si4-C11-C13-C14 -175°; C11-C13-C14-C15 57°    0.036